Reaction thermochemistry (computed, gas phase, 298.15 K, ±0.7 kcal/mol):

reaction: heat of reaction (kcal/mol) | ΔG (kcal/mol)
CCc1cocc1CC + ClCl (chlorine) → CCc1cocc1C(C)Cl + Cl (hydrogen chloride): -29.5 | -28.4
CCc1cocc1CC + ClCl (chlorine) → CCc1coc(Cl)c1CC + Cl (hydrogen chloride): -27.7 | -27.3
CCc1cocc1CC + ClCl (chlorine) → CCc1cocc1CCCl + Cl (hydrogen chloride): -28.8 | -28.3
CCc1cocc1CC + C (methane) → CC (ethane) + CCc1cocc1C: 2.4 | 1.4
CCc1cocc1CC + O[N+](=O)[O-] (nitric acid) → CCc1coc([N+](=O)[O-])c1CC + O (water): -27.7 | -25.8
COP(=O)(CCCC[N+](=O)[O-])OC + ClCl (chlorine) → COP(=O)(CCCC[N+](=O)[O-])OCCl + Cl (hydrogen chloride): -28.9 | -27.4
COP(=O)(CCCC[N+](=O)[O-])OC + C (methane) → CCCCP(=O)(OC)OC + C[N+](=O)[O-] (nitromethane): 6.7 | 2.6
COP(=O)(CCCC[N+](=O)[O-])OC + 3 [H][H] (hydrogen) → COP(=O)(CCCCN)OC + 2 O (water): -101.0 | -97.3
COP(=O)(CCCC[N+](=O)[O-])OC + ClCl (chlorine) → COP(=O)(CCC(Cl)C[N+](=O)[O-])OC + Cl (hydrogen chloride): -27.0 | -26.8
COP(=O)(CCCC[N+](=O)[O-])OC + O (water) → CO (methanol) + COP(=O)(O)CCCC[N+](=O)[O-]: 3.5 | 2.5
COP(=O)(CCCC[N+](=O)[O-])OC + C (methane) → CCC[N+](=O)[O-] + CCP(=O)(OC)OC: 4.4 | 0.8
CC(C)(C)c1ncccn1 + O[N+](=O)[O-] (nitric acid) → CC(C)(C)c1nccc([N+](=O)[O-])n1 + O (water): -27.6 | -26.2
CC(C)(C)c1ncccn1 + ClCl (chlorine) → CC(C)(C)c1ncc(Cl)cn1 + Cl (hydrogen chloride): -27.7 | -27.3
CC(C)(C)c1ncccn1 + ClCl (chlorine) → CC(C)(C)c1nccc(Cl)n1 + Cl (hydrogen chloride): -31.3 | -30.7
CC(C)(C)c1ncccn1 + ClCl (chlorine) → CC(C)(CCl)c1ncccn1 + Cl (hydrogen chloride): -29.5 | -28.8
CC(C)(C)c1ncccn1 + O[N+](=O)[O-] (nitric acid) → CC(C)(C)c1ncc([N+](=O)[O-])cn1 + O (water): -26.9 | -25.7
CC(C)(C)c1ncccn1 + C (methane) → CC(C)C (isobutane) + Cc1ncccn1: 3.7 | 1.1